Bond lengths and angles of C(#Cn1ncc2ncncc21)c1ncn[nH]1, calculated (isolated molecules, atoms numbered as in the SMILES, hydrogens last)

{"bond": "C1#C2", "length_angstrom": 1.205}
{"bond": "C2-N3", "length_angstrom": 1.342}
{"bond": "N3:N4", "length_angstrom": 1.374}
{"bond": "N4:C5", "length_angstrom": 1.313}
{"bond": "C5:C6", "length_angstrom": 1.430}
{"bond": "C6:N7", "length_angstrom": 1.341}
{"bond": "N7:C8", "length_angstrom": 1.324}
{"bond": "C8:N9", "length_angstrom": 1.354}
{"bond": "N9:C10", "length_angstrom": 1.323}
{"bond": "C10:C11", "length_angstrom": 1.393}
{"bond": "C1-C12", "length_angstrom": 1.417}
{"bond": "C12:N13", "length_angstrom": 1.323}
{"bond": "N13:C14", "length_angstrom": 1.359}
{"bond": "C14:N15", "length_angstrom": 1.321}
{"bond": "N15:N16", "length_angstrom": 1.347}
{"bond": "C11:N3", "length_angstrom": 1.372}
{"bond": "N16:C12", "length_angstrom": 1.348}
{"bond": "C11:C6", "length_angstrom": 1.395}

{"angle": "C2-C1-C12", "value_degrees": 178.5}
{"angle": "C1-C2-N3", "value_degrees": 176.6}
{"angle": "C2-N3-N4", "value_degrees": 121.4}
{"angle": "C2-N3-C11", "value_degrees": 127.4}
{"angle": "N4-N3-C11", "value_degrees": 111.2}
{"angle": "N3-N4-C5", "value_degrees": 106.4}
{"angle": "N4-C5-C6", "value_degrees": 111.1}
{"angle": "C5-C6-N7", "value_degrees": 132.3}
{"angle": "C5-C6-C11", "value_degrees": 104.9}
{"angle": "N7-C6-C11", "value_degrees": 122.8}
{"angle": "C6-N7-C8", "value_degrees": 113.6}
{"angle": "N7-C8-N9", "value_degrees": 128.1}
{"angle": "C8-N9-C10", "value_degrees": 118.2}
{"angle": "N9-C10-C11", "value_degrees": 118.4}